**Isomers, computed (gas phase, 298.15 K)**

**C15H14N2O5 (±1.3 kJ/mol)**

{"isomer": "C#C[C@@]12CCC[C@]1(C(=O)[C@@H](C(=O)OC)c1cncnc1O)O2", "enthalpy_above_the_lowest_of_these_kj_per_mol": 0.0}
{"isomer": "C#C[C@@]12CCC[C@]1(C(=O)[C@H](C(=O)OC)c1cncnc1O)O2", "enthalpy_above_the_lowest_of_these_kj_per_mol": 2.9}

**C13H14O (±3 kJ/mol)**

{"isomer": "C=Cc1cc2ccc(C(C)C)cc2o1", "enthalpy_above_the_lowest_of_these_kj_per_mol": 0.0}
{"isomer": "O=Cc1cccc(/C=C/CC2CC2)c1", "enthalpy_above_the_lowest_of_these_kj_per_mol": 97.3}

**C6H5NO3 (±0.8 kJ/mol)**

{"isomer": "N#CCC(=O)/C=C/C(=O)O", "enthalpy_above_the_lowest_of_these_kj_per_mol": 0.0}
{"isomer": "N#CCC(=O)/C=C\\C(=O)O", "enthalpy_above_the_lowest_of_these_kj_per_mol": 5.8}

**C9H14N4O2 (±3 kJ/mol)**

{"isomer": "O=C(Nc1ncon1)NC1CCCCC1", "enthalpy_above_the_lowest_of_these_kj_per_mol": 0.0}
{"isomer": "CC(=O)N[C@@H]1[C@H](N)CN(C#N)C[C@H]1C=O", "enthalpy_above_the_lowest_of_these_kj_per_mol": 30.7}
{"isomer": "CO[C@@]1(NC(C)=O)CCc2nn[nH]c2C1", "enthalpy_above_the_lowest_of_these_kj_per_mol": 61.4}
{"isomer": "CC[C@@]1(NC(C)=O)CCc2nnoc2N1", "enthalpy_above_the_lowest_of_these_kj_per_mol": 83.0}
{"isomer": "COC(=O)NCc1cnncc1N(C)C", "enthalpy_above_the_lowest_of_these_kj_per_mol": 115.2}
{"isomer": "O/N=C/c1ccccc1NCNCNO", "enthalpy_above_the_lowest_of_these_kj_per_mol": 323.7}
{"isomer": "C#CN1CC[C@@]2([N+](=O)[O-])CCN[C@@H]2NC1", "enthalpy_above_the_lowest_of_these_kj_per_mol": 492.7}

**C10H16N4O4S (±1.2 kJ/mol)**

{"isomer": "COC[C@@H]1c2nnncc2O[C@H]1S(=O)(=O)NC(C)C", "enthalpy_above_the_lowest_of_these_kj_per_mol": 0.0}
{"isomer": "COC[C@@H]1c2nnncc2O[C@@H]1S(=O)(=O)NC(C)C", "enthalpy_above_the_lowest_of_these_kj_per_mol": 9.3}

**C6H7NO3 (±0.8 kJ/mol)**

{"isomer": "C#CCCO/C=C/[N+](=O)[O-]", "enthalpy_above_the_lowest_of_these_kj_per_mol": 0.0}
{"isomer": "C#CCCO/C=C\\[N+](=O)[O-]", "enthalpy_above_the_lowest_of_these_kj_per_mol": 19.4}